## Effects of one substituent (computed, gas phase, 298.15 K, ±0.5 kcal/mol)

### Bond dissociation enthalpy

substituent: molecule | product | bond dissociation enthalpy (kcal/mol)
mercapto: NCCNC(=O)NCS | NCC[N]C(=O)NCS + [H] | 102.1
isopropyl: CC(C)CNC(=O)NCCN | CC(C)CNC(=O)[N]CCN + [H] | 102.4
amino: NCCNC(=O)NCN | NCC[N]C(=O)NCN + [H] | 103.1
methoxycarbonyl: COC(=O)CNC(=O)NCCN | COC(=O)CNC(=O)[N]CCN + [H] | 103.6
ethynyl: C#CCNC(=O)NCCN | C#CCNC(=O)[N]CCN + [H] | 103.9
trifluoromethyl: NCCNC(=O)NCC(F)(F)F | NCC[N]C(=O)NCC(F)(F)F + [H] | 104.5
methoxy: COCNC(=O)NCCN | COCNC(=O)[N]CCN + [H] | 105.4
carbamoyl: NCCNC(=O)NCC(N)=O | NCC[N]C(=O)NCC(N)=O + [H] | 105.6

dimethylphosphino: CN(CP(C)C)C(=O)CCCO | CN(CP(C)C)C(=O)[CH]CCO + [H] | 92.7
methyl: CCN(C)C(=O)CCCO | CCN(C)C(=O)[CH]CCO + [H] | 93.7
carboxy: CN(CC(=O)O)C(=O)CCCO | CN(CC(=O)O)C(=O)[CH]CCO + [H] | 94.4
2-furyl: CN(Cc1ccco1)C(=O)CCCO | CN(Cc1ccco1)C(=O)[CH]CCO + [H] | 94.6
4-nitrophenyl: CN(Cc1ccc([N+](=O)[O-])cc1)C(=O)CCCO | CN(Cc1ccc([N+](=O)[O-])cc1)C(=O)[CH]CCO + [H] | 94.7
H: CN(C)C(=O)CCCO | CN(C)C(=O)[CH]CCO + [H] | 97.7

### Deprotonation enthalpy

substituent: molecule | product | deprotonation enthalpy (kcal/mol)
cyano: N#CCC(=O)CC=O | N#CCC(=O)[CH-]C=O | 324.9
chloro: O=CCC(=O)CCl | O=C[CH-]C(=O)CCl | 330.3
methoxycarbonyl: COC(=O)CC(=O)CC=O | COC(=O)CC(=O)[CH-]C=O | 331.8
vinyl: C=CCC(=O)CC=O | C=CCC(=O)[CH-]C=O | 333.9
amino: NCC(=O)CC=O | NCC(=O)[CH-]C=O | 334.4
phenyl: O=CCC(=O)Cc1ccccc1 | O=C[CH-]C(=O)Cc1ccccc1 | 334.8
aminomethyl: NCCC(=O)CC=O | NCCC(=O)[CH-]C=O | 335.5
isopropyl: CC(C)CC(=O)CC=O | CC(C)CC(=O)[CH-]C=O | 336.1